# Cube of single atoms of C and S, C17S, computed

Start (Å):
C -0.07 -0.09 0.01
C 1.48 -0.00 0.04
C 2.74 -0.12 -0.15
C 3.09 1.27 0.01
C 3.03 2.67 0.07
C 1.90 2.99 -0.08
C 0.41 3.12 0.07
C -0.01 2.12 0.02
C -0.01 -0.03 2.26
C 2.01 0.03 3.08
C 2.99 0.62 3.00
C 3.01 1.99 3.07
C 2.65 3.06 3.02
C 1.27 3.00 3.13
C 0.06 2.90 3.00
C -0.06 1.43 3.16
S 3.05 0.04 1.55
C 0.07 2.95 1.53

Relaxed: C17S
Energy released: 2827 kJ/mol, ±2%

---

# Fish of single atoms of Mg and O, Mg9O6

Start (Å):
Mg 5.30 0.02 -0.06
Mg 3.60 0.79 -0.00
O 1.97 1.71 -0.02
Mg 0.31 2.45 0.05
O -1.07 1.58 -0.05
O -2.43 0.34 0.02
Mg -3.86 -0.92 -0.06
O -5.20 -1.79 0.01
Mg -5.25 0.01 -0.04
O -5.16 1.80 0.00
Mg -3.89 0.91 -0.03
Mg -1.03 -1.50 -0.10
Mg 0.33 -2.56 -0.09
O 1.94 -1.68 0.02
Mg 3.57 -0.77 -0.03

Relaxed: Mg6O5, Mg2O and Mg
Energy released: 1072 kcal/mol, ±2%

Heated to 2200 K, 1.5 ps at each temperature: Mg9O6

---

# Spring of single atoms of H, H24

Start (Å):
H 1.34 1.11 0.18
H 0.54 1.72 0.40
H -0.61 1.82 0.80
H -1.56 0.92 1.03
H -1.94 -0.13 1.26
H -1.38 -1.22 1.39
H -0.30 -1.86 1.69
H 0.80 -1.70 1.94
H 1.53 -0.77 2.30
H 1.80 0.35 2.53
H 1.35 1.31 2.74
H 0.23 1.81 2.83
H -1.00 1.51 3.26
H -1.76 0.57 3.55
H -1.84 -0.25 3.82
H -1.19 -1.49 4.04
H 0.03 -1.94 4.23
H 1.13 -1.49 4.44
H 1.61 -0.61 4.76
H 1.76 0.71 5.03
H 1.01 1.51 5.42
H -0.06 1.84 5.46
H -1.29 1.32 5.75
H -1.90 0.41 6.01

Relaxed: 12 H2
Energy released: 447 kcal/mol, ±2%

---

# Stick-man of single atoms of C and O, C10O9

Start (Å):
C 1.45 0.03 -0.07
C 0.84 1.23 -0.02
C -0.82 1.28 -0.01
C -1.44 0.01 0.03
C -0.68 -1.23 0.03
C 0.65 -1.34 -0.03
O -0.01 -2.84 0.03
O 0.04 -4.30 0.05
O 0.05 -5.76 -0.06
C -3.37 -1.05 0.14
C -1.95 -1.76 -0.11
C 1.83 -2.71 0.04
C 3.44 -2.73 -0.06
O -2.23 -9.48 0.07
O -1.67 -8.35 0.05
O -1.09 -7.38 -0.05
O 1.01 -7.18 0.01
O 1.69 -8.40 -0.11
O 2.38 -9.49 -0.02

Relaxed: C10O, 2 O3 and O2
Energy released: 601 kcal/mol, ±2%

Heated to 2200 K, 1.5 ps at each temperature: C9, O3, CO, 2 O2 and O